Proton affinities (calculated, gas phase, 298.15 K, machine-learned potential, ±0.5 kcal/mol):

O=C(OO)C1CCCO1:

| ion formed | atom | proton affinity (kcal/mol) |
| --- | --- | --- |
| OOC(=[OH+])C1CCCO1 | O | 196.3 |
| O=C(OO)C1CCC[OH+]1 | O | 195.6 |

C=CCC(=O)N(C)CO:

| ion formed | atom | proton affinity (kcal/mol) |
| --- | --- | --- |
| C=CCC(=[OH+])N(C)CO | O | 217.5 |

CSC1CCC(C#N)C1:

| ion formed | atom | proton affinity (kcal/mol) |
| --- | --- | --- |
| C[SH+]C1CCC(C#N)C1 | S | 203.9 |
| CSC1CCC(C#[NH+])C1 | N | 193.4 |

C=NOC(=O)CCOC:

| ion formed | atom | proton affinity (kcal/mol) |
| --- | --- | --- |
| C=NOC(=[OH+])CCOC | O | 212.1 |
| C=[NH+]OC(=O)CCOC | N | 206.7 |

C=COC(=O)CCCO:

| ion formed | atom | proton affinity (kcal/mol) |
| --- | --- | --- |
| C=COC(=[OH+])CCCO | O | 212.6 |

CC(=O)N(C)CS:

| ion formed | atom | proton affinity (kcal/mol) |
| --- | --- | --- |
| CC(=[OH+])N(C)CS | O | 213.0 |